# Calculated enthalpies of isomers (isolated molecules, 298.15 K)

## C7H11NO3 (±2 kJ/mol)

isomer	relative enthalpy (kJ/mol)
COC/C=C/C(=O)CC(N)=O	77.7
CCC(=O)/C=C\[C@H](O)C(N)=O	7.9
CO/C=N/C(=O)CCC(C)=O	49.9
CC(=O)[C@H]1C[C@@H](C(N)=O)CO1	0.0
C=C[C@H](NCC(C)=O)C(=O)O	59.6
CC[C@H]1CC[C@H]([N+](=O)[O-])C1=O	271.7
O=[N+]([O-])C/C(O)=C/C1CCC1	396.2
COC[C@](N)(O)c1ccco1	131.0
CC(=O)NCO/C=C\[C@H]1CO1	186.7
CC(=O)CCC(=O)C(=O)CN	51.6
COC(=O)N1C[C@H]1CC(C)=O	105.7
CC(C)COC(=O)[C@H](O)C#N	45.3

## C8H13BO3 (±0.9 kJ/mol)

isomer	relative enthalpy (kJ/mol)
C=C[C@H](O/C=C\C1CC1)B(O)O	0.0
C=C[C@H](O/C=C/C1CC1)B(O)O	2.8

## C4H3F3N2O3 (±0.9 kJ/mol)

isomer	relative enthalpy (kJ/mol)
O=[N+]([O-])/C=C/C=N/OC(F)(F)F	0.0
O=[N+]([O-])/C=C\C=N\OC(F)(F)F	6.0
O=[N+]([O-])/C=C\C=N/OC(F)(F)F	13.1
O=[N+]([O-])/C=C/C=N\OC(F)(F)F	5.0

## C6H9F3N2O2 (±2 kJ/mol)

isomer	relative enthalpy (kJ/mol)
CC(=O)NCC(=O)NCC(F)(F)F	0.0
CN(CC(F)(F)F)C(=O)CC(N)=O	19.9

## C12H14O2 (±1 kJ/mol)

isomer	relative enthalpy (kJ/mol)
COc1ccc(/C=C/C[C@H]2CO2)cc1	0.0
COc1ccc(/C=C\C[C@H]2CO2)cc1	6.3

## C12H21P (±1 kJ/mol)

isomer	relative enthalpy (kJ/mol)
CP(C)[C@H]1C=CCC[C@@H]1C1CCC1	0.0
CP(C)[C@H]1C=CCC[C@H]1C1CCC1	0.6

## C17H26N2O3S (±1.4 kJ/mol)

isomer	relative enthalpy (kJ/mol)
O=CN1CC[C@H]2SCC[C@H]2[C@@H](C(=O)[C@@H]2CN[C@H]3CCCO[C@H]23)C1	0.0
O=CN1CC[C@H]2SCC[C@H]2[C@@H](C(=O)[C@H]2CN[C@H]3CCCO[C@H]32)C1	4.1
O=CN1CC[C@H]2SCC[C@H]2[C@@H](C(=O)[C@H]2CN[C@@H]3CCCO[C@H]32)C1	9.8
O=CN1CC[C@H]2SCC[C@H]2[C@@H](C(=O)[C@H]2CN[C@@H]3CCCO[C@@H]32)C1	11.6

## C8H20N2Si (±0.9 kJ/mol)

isomer	relative enthalpy (kJ/mol)
C[Si](C)(C)N[C@H]1CCC[C@@H]1N	0.0
C[Si](C)(C)N[C@H]1CCC[C@H]1N	1.4